## Enthalpies of isomers, calculated (isolated molecules, 298.15 K, machine-learned potential, ±0.2 kcal/mol)

### C16H25N3O4S

isomer: enthalpy above the lowest of these (kcal/mol)
- C=C[C@H](C)c1ncc(C(C)=O)cc1[C@H](NC)[C@](O)(CN)S(C)(=O)=O: 0.2
- C=C[C@H](C)c1ncc(C(C)=O)cc1[C@@H](NC)[C@](O)(CN)S(C)(=O)=O: 4.3
- C=C[C@H](C)c1ncc(C(C)=O)cc1[C@@H](NC)[C@@](O)(CN)S(C)(=O)=O: 0.0
- C=C[C@H](C)c1ncc(C(C)=O)cc1[C@H](NC)[C@@](O)(CN)S(C)(=O)=O: 0.9

### C11H12F3N3O5S

- NS(=O)(=O)c1ccc(NO)c2c1[C@H](/C(=N/O)OC(F)(F)F)CC2: 1.9
- NS(=O)(=O)c1ccc(NO)c2c1[C@H](/C(=N\O)OC(F)(F)F)CC2: 0.0

### C10H20NP

- CP(C)[C@H]1CC[C@@H]2CCCN[C@H]21: 1.9
- CP(C)[C@H]1CC[C@H]2CCCN[C@H]21: 1.0
- CP(C)[C@H]1CC[C@@H]2CCCN[C@@H]21: 0.0
- CP(C)[C@H]1CC[C@H]2CCCN[C@@H]21: 0.9

### C6H8N2O

- CC(=O)C/C=N\CC#N: 2.9
- CC(=O)C/C=N/CC#N: 0.0

### C8H8ClNS

- ClC/N=C\C=C/c1cccs1: 6.3
- ClC/N=C/C=C/c1cccs1: 0.0
- ClC/N=C\C=C\c1cccs1: 2.5
- ClC/N=C/C=C\c1cccs1: 3.5

### C2H4N2O3

- C/[N+]([O-])=C/[N+](=O)[O-]: 2.4
- C/[N+]([O-])=C\[N+](=O)[O-]: 0.0

### C4H8ClNO3S

- CS(=O)(=O)[C@H]1OCN[C@H]1Cl: 5.5
- CS(=O)(=O)[C@H]1OCN[C@@H]1Cl: 0.0

### C9H18N2

- C=C[C@H](N/C=C/CC)N(C)C: 0.5
- C=C[C@H](N/C=C\CC)N(C)C: 0.0